Reaction enthalpies from bond strengths, computed (gas phase, 298.15 K, bond dissociation enthalpies in kJ/mol, from a machine-learned potential, ±2 kJ/mol):

Brc1ccc(C2CC2)nn1 + hydrogen chloride (Cl) -> Clc1ccc(C2CC2)nn1 + hydrogen bromide (Br); broken C-Br in Brc1ccc(C2CC2)nn1 326.3, Cl-H in hydrogen chloride (Cl) 431.1; formed C-Cl in Clc1ccc(C2CC2)nn1 389.8, Br-H in hydrogen bromide (Br) 364.7; ΔH 757.4 - 754.5 = 2.9 kJ/mol

CSN1CC(C#N)CC1=O + water (O) -> N#CO + CSN1CCCC1=O; broken C-C in CSN1CC(C#N)CC1=O 487.4, O-H in water (O) 496.4; formed C-O in N#CO 491.9, C-H in CSN1CCCC1=O 411.4; ΔH 983.8 - 903.3 = 80.5 kJ/mol